## Conformers of O=C(/C=C/C1CCC1)OCO, calculated (gas phase, atoms numbered as in the SMILES, hydrogens last, machine-learned potential, ±0.4 kJ/mol)

conformer,shape,relative energy (kJ/mol)
1,O1-C2-C3-C4 0°; C3-C4-C5-C6 -128°; O1-C2-O9-C10 -2°; C2-O9-C10-O11 68°; O9-C10-O11-H23 -72°; hydrogen bond O11-H···O1 2.18 Å,0.0
2,O1-C2-C3-C4 -180°; C3-C4-C5-C6 -127°; O1-C2-O9-C10 -2°; C2-O9-C10-O11 68°; O9-C10-O11-H23 -73°; hydrogen bond O11-H···O1 2.18 Å,1.8
3,O1-C2-C3-C4 179°; C3-C4-C5-C6 -132°; O1-C2-O9-C10 2°; C2-O9-C10-O11 -68°; O9-C10-O11-H23 73°; hydrogen bond O11-H···O1 2.19 Å,5.0
4,O1-C2-C3-C4 178°; C3-C4-C5-C6 -52°; O1-C2-O9-C10 2°; C2-O9-C10-O11 -68°; O9-C10-O11-H23 73°; hydrogen bond O11-H···O1 2.20 Å,9.7